Conformers of NCC[C@H]1CC[C@H](C(F)(F)F)N1 (computed, gas phase, atoms numbered as in the SMILES, hydrogens last, machine-learned potential, ±0.1 kcal/mol)

{"conformer": "1", "shape": "H13-N1-C2-C3 -180°; N1-C2-C3-C4 -50°; C2-C3-C4-C5 -166°; C6-C7-C8-F9 -178°", "relative_energy_kcal_per_mol": 0.00}
{"conformer": "2", "shape": "H13-N1-C2-C3 -168°; N1-C2-C3-C4 78°; C2-C3-C4-C5 -175°; C6-C7-C8-F9 64°; hydrogen bond N12-H···N1 2.16 Å", "relative_energy_kcal_per_mol": 0.40}
{"conformer": "3", "shape": "H13-N1-C2-C3 57°; N1-C2-C3-C4 -178°; C2-C3-C4-C5 180°; C6-C7-C8-F9 63°", "relative_energy_kcal_per_mol": 0.65}
{"conformer": "4", "shape": "H13-N1-C2-C3 60°; N1-C2-C3-C4 -63°; C2-C3-C4-C5 -178°; C6-C7-C8-F9 -58°", "relative_energy_kcal_per_mol": 0.84}
{"conformer": "5", "shape": "H13-N1-C2-C3 -59°; N1-C2-C3-C4 176°; C2-C3-C4-C5 65°; C6-C7-C8-F9 -57°", "relative_energy_kcal_per_mol": 0.89}